**Tautomeric equilibria (computed, gas phase, 298.15 K, ±0.5 kcal/mol)**

tautomer A: tautomer B, ΔH (A to B) (kcal/mol), ΔG (A to B) (kcal/mol)
CC(=O)COCN(C)C: C=C(O)COCN(C)C, 10.0, 11.1
CC(=O)COCN(C)C: CC(O)=COCN(C)C, 5.3, 6.8
CC(=O)COCNC(C)=O: CC(O)=COCN=C(C)O, 21.9, 22.0
CC(=O)COCNC(C)=O: CC(=O)NCOC=C(C)O, 7.6, 7.3
CC(=O)COCNC(C)=O: C=C(O)COCNC(C)=O, 9.5, 10.6
CC(=O)COCNC(C)=O: C=C(O)COCN=C(C)O, 23.8, 25.6
CC(=O)COCO: CC(O)=COCO, 11.9, 11.7
CC(=O)COCO: C=C(O)COCO, 11.1, 11.8
CC(=O)COCS: CC(O)=COCS, 6.8, 7.3
CC(=O)COCS: C=C(O)COCS, 9.9, 10.8
CC(=O)COCS(C)(=O)=O: CC(O)=COCS(C)(=O)=O, 7.8, 7.8
CC(=O)COCS(C)(=O)=O: C=C(O)COCS(C)(=O)=O, 12.4, 12.1
CC(=O)COCS(C)=O: C=C(O)COCS(C)=O, 8.7, 9.2
CC(=O)COCS(C)=O: CC(O)=COCS(C)=O, 5.1, 5.3
CC(=O)COCc1ccccc1: CC(O)=COCc1ccccc1, 7.2, 7.7
CC(=O)COCc1ccccc1: C=C(O)COCc1ccccc1, 9.6, 10.6
CC(=O)NCOCBr: CC(O)=NCOCBr, 13.6, 14.0
CC(=O)NCOCBr: C=C(O)NCOCBr, 25.2, 25.9
CC(=O)NCOCC#N: C=C(O)NCOCC#N, 25.0, 24.8
CC(=O)NCOCC#N: CC(O)=NCOCC#N, 14.7, 14.0
CC(=O)NCOCC(=O)O: CC(O)=NCOCC(=O)O, 14.1, 14.1
CC(=O)NCOCC(=O)O: CC(O)=NCOC=C(O)O, 39.8, 38.7
CC(=O)NCOCC(=O)O: C=C(O)NCOC=C(O)O, 49.1, 49.3
CC(=O)NCOCC(=O)O: C=C(O)NCOCC(=O)O, 26.3, 26.0
CC(=O)NCOCC(C)(C)C: C=C(O)NCOCC(C)(C)C, 24.7, 25.9
CC(=O)NCOCC(C)(C)C: CC(O)=NCOCC(C)(C)C, 11.3, 12.5
CC(=O)NCOCC(C)C: C=C(O)NCOCC(C)C, 24.4, 25.6
CC(=O)NCOCC(C)C: CC(O)=NCOCC(C)C, 11.0, 12.0